## Calculated heats of reaction (isolated molecules, 298.15 K, ±2 to 5 kJ/mol)

reaction	reaction enthalpy (kJ/mol)	ΔG (kJ/mol)
C=Cn1c(Sc2cncs2)cnc1[N+](=O)[O-] + hydrogen ([H][H]) = CCn1c(Sc2cncs2)cnc1[N+](=O)[O-]	-144.0	-105.8
C=Cn1c(Sc2cncs2)cnc1[N+](=O)[O-] + bromine (BrBr) = O=[N+]([O-])c1ncc(Sc2cncs2)n1C(Br)CBr	-105.4	-53.1
C=Cn1c(Sc2cncs2)cnc1[N+](=O)[O-] + hydrogen chloride (Cl) = CC(Cl)n1c(Sc2cncs2)cnc1[N+](=O)[O-]	-57.1	-10.9
C=Cn1c(Sc2cncs2)cnc1[N+](=O)[O-] + 1,3-butadiene (C=CC=C) = O=[N+]([O-])c1ncc(Sc2cncs2)n1C1CC=CCC1	-178.3	-112.8
C=Cn1c(Sc2cncs2)cnc1[N+](=O)[O-] + chlorine (ClCl) = C=Cn1c(Sc2scnc2Cl)cnc1[N+](=O)[O-] + hydrogen chloride (Cl)	-114.3	-109.9
C=Cn1c(Sc2cncs2)cnc1[N+](=O)[O-] + nitric acid (O[N+](=O)[O-]) = C=Cn1c(Sc2cnc([N+](=O)[O-])s2)cnc1[N+](=O)[O-] + water (O)	-89.2	-84.4
C=Cn1c(Sc2cncs2)cnc1[N+](=O)[O-] + chlorine (ClCl) = C=Cn1c(Sc2cnc(Cl)s2)cnc1[N+](=O)[O-] + hydrogen chloride (Cl)	-111.8	-108.8
C=Cn1c(Sc2cncs2)cnc1[N+](=O)[O-] + hydrogen bromide (Br) = CC(Br)n1c(Sc2cncs2)cnc1[N+](=O)[O-]	-64.3	-17.2
C=Cn1ccc2c1CC([Si](C)(CB(O)O)CC(F)(F)F)C2 + bromine (BrBr) = C[Si](CB(O)O)(CC(F)(F)F)C1Cc2ccn(C(Br)CBr)c2C1	-109.0	-57.1
C=Cn1ccc2c1CC([Si](C)(CB(O)O)CC(F)(F)F)C2 + nitric acid (O[N+](=O)[O-]) = C=Cn1cc([N+](=O)[O-])c2c1CC([Si](C)(CB(O)O)CC(F)(F)F)C2 + water (O)	-132.1	-124.0
C=Cn1ccc2c1CC([Si](C)(CB(O)O)CC(F)(F)F)C2 + hydrogen chloride (Cl) = CC(Cl)n1ccc2c1CC([Si](C)(CB(O)O)CC(F)(F)F)C2	-53.6	-9.8
C=Cn1ccc2c1CC([Si](C)(CB(O)O)CC(F)(F)F)C2 + water (O) = CC(O)n1ccc2c1CC([Si](C)(CB(O)O)CC(F)(F)F)C2	-54.3	-3.4
C=Cn1ccc2c1CC([Si](C)(CB(O)O)CC(F)(F)F)C2 + chlorine (ClCl) = C=Cn1cc(Cl)c2c1CC([Si](C)(CB(O)O)CC(F)(F)F)C2 + hydrogen chloride (Cl)	-111.0	-107.6
C=Cn1ccc2c1CC([Si](C)(CB(O)O)CC(F)(F)F)C2 + hydrogen ([H][H]) = CCn1ccc2c1CC([Si](C)(CB(O)O)CC(F)(F)F)C2	-125.5	-88.7
C=Cn1ccc2c1CC([Si](C)(CB(O)O)CC(F)(F)F)C2 + methane (C) = C=Cn1ccc2c1CC([Si](C)(C)CB(O)O)C2 + CC(F)(F)F	24.1	11.4
C=Cn1ccc2c1CC([Si](C)(CB(O)O)CC(F)(F)F)C2 + water (O) = C[Si](CB(O)O)(CC(F)(F)F)C1Cc2ccn(CCO)c2C1	-30.0	19.2
C=Cn1ccnn1 + hydrogen bromide (Br) = CC(Br)n1ccnn1	-66.9	-22.5
C=Cn1ccnn1 + hydrogen chloride (Cl) = ClCCn1ccnn1	-55.8	-11.9
C=Cn1ccnn1 + chlorine (ClCl) = C=Cn1cc(Cl)nn1 + hydrogen chloride (Cl)	-108.4	-106.6
C=Cn1ccnn1 + water (O) = OCCn1ccnn1	-40.6	7.5
C=Cn1ccnn1 + 1,3-butadiene (C=CC=C) = C1=CCC(n2ccnn2)CC1	-169.4	-106.9
C=Cn1ccnn1 + bromine (BrBr) = BrCC(Br)n1ccnn1	-101.3	-54.9
C=Cn1ccnn1 + hydrogen ([H][H]) = CCn1ccnn1	-125.9	-91.1
C=Cn1ccnn1 + water (O) = CC(O)n1ccnn1	-61.5	-14.9
C=Cn1cncc1SC + chlorine (ClCl) = C=Cn1c(SC)cnc1Cl + hydrogen chloride (Cl)	-107.1	-104.2
C=Cn1cncc1SC + 1,3-butadiene (C=CC=C) = CSc1cncn1C1CC=CCC1	-167.0	-104.9
C=Cn1cncc1SC + hydrogen ([H][H]) = CCn1cncc1SC	-125.1	-89.6
C=Cn1cncc1SC + hydrogen chloride (Cl) = CSc1cncn1CCCl	-47.7	-2.1
C=Cn1cncc1SC + hydrogen peroxide (OO) = C=Cn1cncc1S(C)=O + water (O)	-201.0	-192.8
C=Cn1cncc1SC + nitric acid (O[N+](=O)[O-]) = C=Cn1c(SC)cnc1[N+](=O)[O-] + water (O)	-86.4	-79.7
C=Cn1cncc1SC + nitric acid (O[N+](=O)[O-]) = C=Cn1cnc([N+](=O)[O-])c1SC + water (O)	-109.4	-102.3
C=Cn1cncc1SC + hydrogen bromide (Br) = CSc1cncn1CCBr	-56.9	-12.0
C=Cn1cnnc1 + water (O) = OCCn1cnnc1	-35.1	11.5
C=Cn1cnnc1 + 1,3-butadiene (C=CC=C) = C1=CCC(n2cnnc2)CC1	-169.0	-107.1
C=Cn1cnnc1 + hydrogen chloride (Cl) = CC(Cl)n1cnnc1	-59.3	-14.2
C=Cn1cnnc1 + bromine (BrBr) = BrCC(Br)n1cnnc1	-100.6	-53.2
C=Cn1cnnc1 + hydrogen ([H][H]) = CCn1cnnc1	-125.6	-90.0
C=Cn1cnnc1 + hydrogen chloride (Cl) = ClCCn1cnnc1	-52.0	-7.1
C=Cn1cnnc1 + water (O) = CC(O)n1cnnc1	-58.7	-11.5
C=Cn1cnnc1 + hydrogen bromide (Br) = BrCCn1cnnc1	-61.1	-18.0
C=Cn1cnnn1 + hydrogen chloride (Cl) = ClCCn1cnnn1	-58.8	-15.0
C=Cn1cnnn1 + bromine (BrBr) = BrCC(Br)n1cnnn1	-100.3	-53.8
C=Cn1cnnn1 + hydrogen ([H][H]) = CCn1cnnn1	-130.6	-95.7
C=Cn1cnnn1 + nitric acid (O[N+](=O)[O-]) = C=Cn1nnnc1[N+](=O)[O-] + water (O)	-66.4	-61.4
C=Cn1cnnn1 + water (O) = CC(O)n1cnnn1	-63.5	-16.8
C=Cn1cnnn1 + water (O) = OCCn1cnnn1	-41.9	5.9
C=Cn1cnnn1 + hydrogen chloride (Cl) = CC(Cl)n1cnnn1	-59.3	-15.1
C=Cn1cnnn1 + hydrogen bromide (Br) = BrCCn1cnnn1	-67.5	-23.3